Calculated enthalpies of homolysis of CC(C)C1CCN(C(=O)O)CC1 (gas phase, 298.15 K, ±2 kJ/mol)

| bond | radicals formed | enthalpy of homolysis (kJ/mol) |
| --- | --- | --- |
| O-H | CC(C)C1CCN(C([O])=O)CC1 + [H] | 450 |
| C-O | CC(C)C1CCN([C]=O)CC1 + [OH] | 450 |
| C-H | [CH2]C(C)C1CCN(C(=O)O)CC1 + [H] | 425 |
| C-H | CC(C)C1[CH]CN(C(=O)O)CC1 + [H] | 420 |
| C-N | CC(C)C1CC[N]CC1 + O=[C]O | 408 |
| C-H | CC(C)[C]1CCN(C(=O)O)CC1 + [H] | 407 |
| C-H | C[C](C)C1CCN(C(=O)O)CC1 + [H] | 404 |
| C-H | CC(C)C1C[CH]N(C(=O)O)CC1 + [H] | 391 |
| C-C | [CH3] + C[CH]C1CCN(C(=O)O)CC1 | 365 |
| C-C | C[CH]C + O=C(O)N1CC[CH]CC1 | 359 |